Proton affinities of C#Cc1nc[nH]n1, calculated (gas phase, 298.15 K, from a machine-learned potential, ±0.4 kcal/mol)

ion formed: atom; proton affinity (kcal/mol)
- C#Cc1n[nH]c[nH+]1: N; 212.5
- C#Cc1nc[nH][nH+]1: N; 202.2